Calculated torsional profiles (gas phase, the rest relaxed at each angle, atoms numbered as in the SMILES, hydrogens last, machine-learned potential, ±0.1 kcal/mol)

CCc1ccn[nH]1:

C1-C2-C3-C4 angle (degrees),relative energy (kcal/mol)
0,0.0
30,0.1
60,0.3
90,0.2
120,0.2
150,0.5
180,0.7
210,0.5
240,0.2
270,0.2
300,0.3
330,0.1

N#CC[C@@H]1CN1:

C2-C3-C4-C5 angle (degrees),relative energy (kcal/mol)
0,1.6
30,0.0
60,1.4
90,3.5
120,2.4
150,1.4
180,3.0
210,4.5
240,2.5
270,1.2
300,2.5
330,3.7